Computed bonds broken and formed (gas phase, 298.15 K, bond dissociation enthalpies in kcal/mol, ±0.6 kcal/mol)

Nc1nc(Br)cc(-c2ccccc2)n1 + chloromethane (CCl) → methane (C) + Nc1nc(Br)cc(-c2ccccc2Cl)n1
Broken: H-C in Nc1nc(Br)cc(-c2ccccc2)n1 111.7, C-Cl in chloromethane (CCl) 83.6
Formed: H-C in methane (C) 104.7, C-Cl in Nc1nc(Br)cc(-c2ccccc2Cl)n1 93.0
ΔH = 195.3 - 197.7 = -2.4 kcal/mol

O=Cc1cc(C(F)(F)F)nc(S)n1 + chlorine (ClCl) → FC(F)(F)c1cc(Cl)nc(S)n1 + O=CCl
Broken: C-C in O=Cc1cc(C(F)(F)F)nc(S)n1 90.9, Cl-Cl in chlorine (ClCl) 57.8
Formed: C-Cl in FC(F)(F)c1cc(Cl)nc(S)n1 92.2, C-Cl in O=CCl 82.9
ΔH = 148.7 - 175.1 = -26.4 kcal/mol